# Reaction enthalpies from bond strengths, computed (isolated molecules, 298.15 K, bond dissociation enthalpies in kJ/mol, machine-learned potential, ±3 kJ/mol)

N#CC(c1ncco1)C1CCCCN1 + Cl (hydrogen chloride) -> N#CC(c1ncco1)C1CCCC(Cl)N1 + [H][H] (hydrogen)
Broken: C-H in N#CC(c1ncco1)C1CCCCN1 388, Cl-H in Cl (hydrogen chloride) 431
Formed: C-Cl in N#CC(c1ncco1)C1CCCC(Cl)N1 328, H-H in [H][H] (hydrogen) 435
ΔH = 819 - 763 = 56 kJ/mol